**Conformers (computed, gas phase, atoms numbered as in the SMILES, hydrogens last, ±0.1 kcal/mol)**

C1CCS[C@H]2[C@H](CC1)CCC[C@@H]1CCCC[C@H]12

conformer: shape | ΔE (kcal/mol)
- 1: differs in other angles | 0.00
- 2: C11 on C12 equatorial; C5 on C17 equatorial | 0.83
- 3: differs in other angles | 1.19
- 4: C11 on C12 equatorial; C5 on C17 equatorial | 1.62
- 5: differs in other angles | 4.04

C1CCS[C@H]2[C@@H](CC1)CCC[C@H]1CCCC[C@H]12

- 1: C11 on C12 equatorial; C5 on C17 axial | 0.00
- 2: C11 on C12 axial; C5 on C17 equatorial | 0.56
- 3: differs in other angles | 4.94
- 4: differs in other angles | 7.50
- 5: differs in other angles | 8.61